Bonds broken and formed, calculated (isolated molecules, 298.15 K, bond dissociation enthalpies in kJ/mol, ±2 kJ/mol)

Oc1ccoc1Cl + chlorine (ClCl) → hydrogen chloride (Cl) + Oc1cc(Cl)oc1Cl
Broken: H-C in Oc1ccoc1Cl 503.4, Cl-Cl in chlorine (ClCl) 242.0
Formed: H-Cl in hydrogen chloride (Cl) 431.1, C-Cl in Oc1cc(Cl)oc1Cl 422.4
ΔH = 745.4 - 853.5 = -108.1 kJ/mol